## Fish of single atoms of H, Na and O, Na5H5O5, calculated

Start (Å):
O 4.16 0.07 0.06
H 2.94 0.56 0.01
Na 1.56 1.27 -0.07
O 0.18 1.88 -0.06
H -0.96 1.35 -0.07
Na -2.02 0.18 -0.14
O -3.11 -0.69 -0.00
H -4.20 -1.56 -0.07
Na -4.19 0.02 0.07
O -4.19 1.55 0.02
H -3.02 0.71 0.02
Na -0.96 -1.24 -0.01
O 0.19 -1.97 0.06
H 1.47 -1.31 -0.06
Na 2.91 -0.64 -0.10

Relaxed: Na5H5O5
Energy released: 61.1 eV, ±2%

Relaxed positions (Å):
O 3.68 -0.11 0.15
H 4.44 0.44 0.33
Na 1.64 0.34 -0.42
O -0.32 1.12 0.28
H -0.14 1.80 0.94
Na -2.41 1.42 -0.43
O -2.99 -0.84 -0.31
H -3.09 -1.50 -1.01
Na -4.86 0.05 0.33
O -4.39 2.06 0.14
H -4.77 2.92 0.30
Na -0.89 -1.02 0.41
O 1.01 -1.91 -0.33
H 0.76 -2.51 -1.03
Na 3.08 -2.09 0.30

## Spiral of single atoms of O and P, P12O17

Start (Å):
P -0.50 0.97 -0.01
P -1.80 -0.06 -0.01
P -1.31 -1.73 -0.03
O 0.05 -2.68 -0.03
P 1.89 -2.28 0.08
O 3.10 -1.07 0.01
O 3.38 0.66 -0.06
O 2.82 2.42 0.09
O 1.76 3.61 -0.02
P 0.12 4.11 -0.07
O -1.57 4.04 -0.02
P -3.25 3.28 0.02
P -4.42 1.92 -0.02
P -5.02 0.38 0.07
O -4.98 -1.43 -0.01
O -4.55 -3.06 0.04
P -3.39 -4.50 0.05
O -2.00 -5.52 -0.02
P -0.19 -5.92 -0.03
O 1.63 -5.83 0.10
O 3.21 -5.31 0.01
O 4.56 -4.38 -0.08
O 5.74 -3.15 0.03
P 6.59 -1.43 0.00
O 6.74 0.32 -0.01
P 6.71 2.01 0.09
O 6.07 3.61 0.02
O 5.17 5.04 -0.03
O 3.85 6.27 -0.12

Relaxed: P10O10, P2O3 and 2 O2
Energy released: 5341 kJ/mol, ±2%

Heated to 2200 K, 1.5 ps at each temperature: P4O4, 3 P2O3, P2 and 2 O2

## Stick-man of single atoms of H, Na and O, Na6H6O7

Start (Å):
O 1.85 0.14 0.10
H 0.93 1.63 -0.01
Na -0.95 1.57 0.05
O -1.93 0.04 0.04
H -0.87 -1.62 0.07
Na 0.96 -1.60 0.05
O -0.03 -3.74 -0.15
H 0.08 -5.57 -0.00
Na 0.00 -7.38 -0.06
O -4.22 -1.38 0.07
H -2.65 -2.20 0.06
Na 2.44 -3.20 -0.18
O 4.25 -2.89 -0.01
H -2.93 -12.22 0.04
Na -2.20 -10.89 0.13
O -1.37 -9.39 -0.11
H 1.34 -9.43 0.16
Na 2.27 -10.84 -0.08
O 3.04 -12.11 -0.01

Relaxed: Na6H6O7
Energy released: 851 kcal/mol, ±2%

Heated to 2200 K, 1.5 ps at each temperature: Na6H4O6 and H2O (water)